# Calculated conformers (gas phase, atoms numbered as in the SMILES, hydrogens last, ±0.1 kcal/mol)

## NC(=O)[C@H]1CN1c1ccc(Cl)cc1

conformer	shape	energy above the lowest (kcal/mol)
1	H14-N1-C2-O3 168°; N1-C2-C4-C5 -58°; C5-N6-C7-C8 58°	0.00
2	H14-N1-C2-O3 7°; N1-C2-C4-C5 -58°; C5-N6-C7-C8 151°	3.00
3	H14-N1-C2-O3 7°; N1-C2-C4-C5 -60°; C5-N6-C7-C8 -41°	3.01
4	H14-N1-C2-O3 160°; N1-C2-C4-C5 -35°; C5-N6-C7-C8 141°	4.65

## acetamidocyclopropane (CC(=O)NC1CC1)

conformer	shape	energy above the lowest (kcal/mol)
1	C1-C2-N4-C5 -174°; C2-N4-C5-C6 -80°	0.00
2	C1-C2-N4-C5 9°; C2-N4-C5-C6 -79°	0.55

## CC/C(CC#N)=N\C

conformer	shape	energy above the lowest (kcal/mol)
1	C1-C2-C3-C4 -103°; C2-C3-C4-C5 52°	0.00
2	C1-C2-C3-C4 -95°; C2-C3-C4-C5 -60°	0.31

## OCC[SiH2]c1ccccc1

conformer	shape	energy above the lowest (kcal/mol)
1	H11-O1-C2-C3 -60°; O1-C2-C3-Si4 -49°; C2-C3-Si4-C5 85°; C3-Si4-C5-C6 -82°	0.00
2	H11-O1-C2-C3 178°; O1-C2-C3-Si4 179°; C2-C3-Si4-C5 57°; C3-Si4-C5-C6 -113°	0.22
3	H11-O1-C2-C3 -176°; O1-C2-C3-Si4 55°; C2-C3-Si4-C5 -97°; C3-Si4-C5-C6 -121°	0.25
4	H11-O1-C2-C3 -58°; O1-C2-C3-Si4 -177°; C2-C3-Si4-C5 58°; C3-Si4-C5-C6 -110°	0.27
5	H11-O1-C2-C3 57°; O1-C2-C3-Si4 177°; C2-C3-Si4-C5 179°; C3-Si4-C5-C6 -99°	0.61

## CC(C)c1cc(Oc2nnsn2)cc2ncccc12

conformer	shape	energy above the lowest (kcal/mol)
1	C1-C2-C4-C5 23°; C5-C6-O7-C8 -61°; C6-O7-C8-N9 173°	0.00
2	C1-C2-C4-C5 102°; C5-C6-O7-C8 -103°; C6-O7-C8-N9 -178°	0.41
3	C1-C2-C4-C5 23°; C5-C6-O7-C8 118°; C6-O7-C8-N9 174°	0.47
4	C1-C2-C4-C5 22°; C5-C6-O7-C8 64°; C6-O7-C8-N9 10°	0.67
5	C1-C2-C4-C5 22°; C5-C6-O7-C8 -129°; C6-O7-C8-N9 23°	1.23

## OB(O)[C@H]1CCSCO1

conformer	shape	energy above the lowest (kcal/mol)
1	H10-O1-B2-O3 0°; O1-B2-O3-H11 -179°; O1-B2-C4-C5 55°; B2 on C4 equatorial; hydrogen bond O3-H···O9 2.13 Å	0.00
2	H10-O1-B2-O3 -180°; O1-B2-O3-H11 -180°; O1-B2-C4-C5 58°; B2 on C4 equatorial; hydrogen bond O3-H···O9 2.12 Å	3.16
3	H10-O1-B2-O3 179°; O1-B2-O3-H11 -2°; O1-B2-C4-C5 -155°; B2 on C4 axial	3.18
4	H10-O1-B2-O3 0°; O1-B2-O3-H11 -1°; O1-B2-C4-C5 -127°; B2 on C4 equatorial	7.67
5	H10-O1-B2-O3 -2°; O1-B2-O3-H11 1°; O1-B2-C4-C5 39°; B2 on C4 axial	8.57